## Computed geometry (isolated molecules, Å, at the energy minimum)

28
C11H12N2O2S
H -0.894 -3.156 1.173
O 2.740 0.909 1.240
C 1.558 1.691 1.090
H -2.787 -1.798 1.633
C -1.720 -0.913 -1.088
H -0.467 3.362 -0.597
H -1.824 0.728 0.332
O 1.292 1.582 -2.557
H 3.626 -0.838 0.833
C 0.250 2.673 -1.015
C 1.527 -1.056 0.635
C 0.449 -1.596 0.718
H -0.780 -2.745 -1.289
C 1.220 1.879 -0.351
C -2.276 -0.252 0.185
C 2.754 -0.282 0.499
H -3.353 -0.113 0.125
C -1.916 -1.222 1.330
N -1.437 -2.291 -0.667
N 0.281 2.523 -2.314
H -2.434 -0.918 -1.909
C 1.823 1.229 -1.378
H -0.819 -0.386 -1.420
C -0.904 -2.180 0.690
S 3.081 0.043 -1.299
H 1.789 2.635 1.577
H 0.729 1.214 1.620
H -1.509 -0.722 2.205

Structure: C(#C[C@H]1CCCN1)[C@@H]1OCc2cnoc2S1